Bond dissociation enthalpies (calculated, isolated molecules, 298.15 K, some bonds left out, from a machine-learned potential, ±2 kJ/mol):

**CC(=O)ON=CB(O)O**

bond	radicals formed	bond dissociation enthalpy (kJ/mol)
N-O	CC([O])=O + [N]=CB(O)O	210.1
C-O	C[C]=O (acetyl radical) + [O]N=CB(O)O	292.2
C-C	[CH3] (methyl radical) + O=[C]ON=CB(O)O	388.7
C-H	[CH2]C(=O)ON=CB(O)O + [H] (hydrogen atom)	412.3
C-B	[CH]=NOC(C)=O + O[B]O	470.3
O-H	CC(=O)ON=CB([O])O + [H] (hydrogen atom)	497.5
B-O	CC(=O)ON=C[B]O + [OH] (hydroxyl radical)	638.1

**C=CC(N)CC(C=C)Cc1ccccc1**

bond	radicals formed	bond dissociation enthalpy (kJ/mol)
C-C	C=C[CH]CC(N)C=C + [CH2]c1ccccc1 (benzyl radical)	259.9
C-C	C=C[CH]N + [CH2]C(C=C)Cc1ccccc1	284.0
C-N	C=C[CH]CC(C=C)Cc1ccccc1 + [NH2] (amino radical)	297.5
C-C	[CH2]C(N)C=C + C=C[CH]Cc1ccccc1	313.0
C-H	C=C[C](N)CC(C=C)Cc1ccccc1 + [H] (hydrogen atom)	316.0
C-H	C=C[C](Cc1ccccc1)CC(N)C=C + [H] (hydrogen atom)	349.5
C-H	C=CC(N)CC([CH]c1ccccc1)C=C + [H] (hydrogen atom)	364.8
C-C	[CH]=C (vinyl radical) + C=CC(C[CH]N)Cc1ccccc1	388.3
C-C	C=CC(N)C[CH]Cc1ccccc1 + [CH]=C (vinyl radical)	413.5
C-H	C=CC(N)[CH]C(C=C)Cc1ccccc1 + [H] (hydrogen atom)	415.7
N-H	C=CC([NH])CC(C=C)Cc1ccccc1 + [H] (hydrogen atom)	420.1
C-C	[CH2]C(C=C)CC(N)C=C + [c]1ccccc1 (phenyl radical)	429.0
C-H	C=[C]C(Cc1ccccc1)CC(N)C=C + [H] (hydrogen atom)	447.4
C-H	C=[C]C(N)CC(C=C)Cc1ccccc1 + [H] (hydrogen atom)	449.3
C-H	[CH]=CC(Cc1ccccc1)CC(N)C=C + [H] (hydrogen atom)	461.5
C-H	[CH]=CC(N)CC(C=C)Cc1ccccc1 + [H] (hydrogen atom)	462.8
C-H	C=CC(N)CC(C=C)Cc1[c]cccc1 + [H] (hydrogen atom)	467.9
C-H	C=CC(N)CC(C=C)Cc1c[c]ccc1 + [H] (hydrogen atom)	470.3
C-H	C=CC(N)CC(C=C)Cc1cc[c]cc1 + [H] (hydrogen atom)	472.1

**CCCC=NCN(C)C**

bond	radicals formed	bond dissociation enthalpy (kJ/mol)
C-N	CCCC=[N] + [CH2]N(C)C	287.3
C-N	[CH2]N=CCCC + C[N]C	293.7
C-C	[CH2]C (ethyl radical) + [CH2]C=NCN(C)C	326.1
C-H	CCCC=N[CH]N(C)C + [H] (hydrogen atom)	326.9
C-N	CCCC=NC[N]C + [CH3] (methyl radical)	338.5
C-H	CC[CH]C=NCN(C)C + [H] (hydrogen atom)	367.3
C-C	[CH3] (methyl radical) + [CH2]CC=NCN(C)C	374.8
C-C	[CH2]CC + [CH]=NCN(C)C	374.9
C-H	[CH2]N(C)CN=CCCC + [H] (hydrogen atom)	387.2
C-H	CCC[C]=NCN(C)C + [H] (hydrogen atom)	401.6
C-H	C[CH]CC=NCN(C)C + [H] (hydrogen atom)	413.7
C-H	[CH2]CCC=NCN(C)C + [H] (hydrogen atom)	423.8

**CCc1cccc([N+](=O)[O-])n1**

bond	radicals formed	bond dissociation enthalpy (kJ/mol)
C-N	CCc1ccc[c]n1 + O=[N+][O-]	278.7
C-C	[CH3] (methyl radical) + [CH2]c1cccc([N+](=O)[O-])n1	332.6
C-H	C[CH]c1cccc([N+](=O)[O-])n1 + [H] (hydrogen atom)	365.3
C-C	[CH2]C (ethyl radical) + O=[N+]([O-])c1ccc[c]n1	423.7
C-H	[CH2]Cc1cccc([N+](=O)[O-])n1 + [H] (hydrogen atom)	427.2
C-H	CCc1c[c]cc([N+](=O)[O-])n1 + [H] (hydrogen atom)	472.5
C-H	CCc1[c]ccc([N+](=O)[O-])n1 + [H] (hydrogen atom)	476.3
C-H	CCc1cc[c]c([N+](=O)[O-])n1 + [H] (hydrogen atom)	483.4

**CCC(N)C(=O)NCOC**

bond	radicals formed	bond dissociation enthalpy (kJ/mol)
C-C	[CH2]C (ethyl radical) + COCNC(=O)[CH]N	331.9
C-O	[CH2]NC(=O)C(N)CC + C[O] (methoxy radical)	343.4
C-N	CC[CH]C(=O)NCOC + [NH2] (amino radical)	345.9
C-C	CC[CH]N + COCN[C]=O	347.3
C-O	CCC(N)C(=O)NC[O] + [CH3] (methyl radical)	353.0
C-H	CC[C](N)C(=O)NCOC + [H] (hydrogen atom)	358.2
C-C	[CH3] (methyl radical) + [CH2]C(N)C(=O)NCOC	376.3
C-H	CCC(N)C(=O)N[CH]OC + [H] (hydrogen atom)	401.0
C-H	[CH2]OCNC(=O)C(N)CC + [H] (hydrogen atom)	404.1
C-N	CCC(N)C([NH])=O + [CH2]OC	409.8
C-N	CCC(N)[C]=O + COC[NH]	411.9
C-H	C[CH]C(N)C(=O)NCOC + [H] (hydrogen atom)	417.3
N-H	CCC([NH])C(=O)NCOC + [H] (hydrogen atom)	419.2
C-H	[CH2]CC(N)C(=O)NCOC + [H] (hydrogen atom)	421.3
N-H	CCC(N)C(=O)[N]COC + [H] (hydrogen atom)	460.5

**C#Cc1nc(SC)cs1**

bond	radicals formed	bond dissociation enthalpy (kJ/mol)
C-S	C#Cc1nc([S])cs1 + [CH3] (methyl radical)	284.9
C-S	C#Cc1n[c]cs1 + C[S]	370.2
C-H	C#Cc1nc(S[CH2])cs1 + [H] (hydrogen atom)	396.9
C-H	C#Cc1nc(SC)[c]s1 + [H] (hydrogen atom)	498.6
C-H	[C]#Cc1nc(SC)cs1 + [H] (hydrogen atom)	533.6
C-C	[C]#C + CSc1cs[c]n1	571.7